**Computed geometry (isolated molecules, Å, at the energy minimum)**

16
C5H9NO
H -1.9658 -2.3647 -0.9474
C 1.1640 -0.0551 -0.3962
H 3.1611 0.5960 -0.5496
C -0.4779 1.3260 1.0136
H -0.2702 -2.5171 -0.4872
H 0.1807 1.2864 1.8872
C -0.1928 0.1263 0.1368
C 2.1805 0.7728 -0.1331
H 2.0645 1.6404 0.5006
H -0.7216 -1.5796 -1.9195
N -1.1812 -0.6533 -0.0752
H -2.2133 0.5714 1.0280
H -0.2286 2.2355 0.4584
C -1.0174 -1.8388 -0.9018
H 1.3335 -0.9105 -1.0354
O -1.8155 1.3643 1.4208

Structure: C=C/C(CO)=N\C

23
C6H12N2O3
H -1.3454 -0.3313 2.4678
O -0.9925 -1.7652 0.1028
C -0.3670 -0.5701 0.1426
C 1.6830 0.5257 -0.5825
O -3.0560 -2.9753 2.5546
H 1.5896 1.1051 0.3351
C -2.3308 -1.7983 0.6109
H -1.7983 -1.2630 3.8765
H 0.2809 1.6949 -1.6851
H 3.2700 2.3387 -1.9493
H 1.0737 -1.5039 -0.9094
H 1.4123 0.8033 -2.6913
H 2.7150 0.1829 -0.6554
H -2.8392 -0.8669 0.3647
O -0.8301 0.4285 0.6624
C 1.3256 1.3956 -1.7781
H 1.9668 3.2416 -2.7148
N -1.7205 -1.1700 2.8804
H -2.8102 -2.6376 0.1221
H 2.1192 3.2347 -0.9612
C 2.2211 2.6224 -1.8571
C -2.4051 -2.0473 2.1133
N 0.8379 -0.6444 -0.4490

Structure: CCCNC(=O)OCC(N)=O

41
C16H17N3O4S
H 3.3451 1.1754 -3.2360
H 2.3107 2.2765 -1.2553
N 0.2665 -2.4662 -3.0346
C 3.4660 -0.7486 -2.2882
O -0.5565 1.5215 -2.4365
C 3.1475 0.6044 -2.3402
N -0.2436 -3.3513 -2.1876
H -0.5499 2.4094 -0.1634
H -2.8139 2.3376 0.1835
H -2.1795 -0.9063 3.7511
C 2.6511 -0.8778 -0.0262
C -0.6574 0.7924 -1.4721
H -2.9694 0.6509 -0.2835
N -0.9460 -2.9756 -1.1364
C -0.1577 0.7330 1.1002
H -3.2614 -2.0451 2.9301
H 3.9046 -1.2313 -3.1500
H 2.4718 -1.4279 0.8872
C -1.1150 -1.6724 -0.8735
O 1.6112 2.6579 1.1324
C 3.2206 -1.4901 -1.1341
C -2.3830 1.3481 0.3135
O 2.0224 0.6047 2.4858
C -0.8795 1.3727 -0.0938
H 0.5389 -0.4858 -3.5165
H -3.8825 -0.4724 3.4791
C -0.5696 -0.6899 -1.6824
H 3.4718 -2.5402 -1.1008
C -2.4183 0.9057 1.7790
O -2.7057 -0.4848 1.7773
H -0.1312 -0.3552 1.0506
H -3.1821 1.4325 2.3577
H -1.7135 -1.4569 0.0032
S 1.5418 1.2335 1.2903
H -0.7576 0.6524 3.2107
C -3.0192 -0.9949 3.0593
C 2.5686 1.2273 -1.2390
C -1.0052 1.1776 2.2926
H -0.8703 2.2486 2.4586
C 2.3252 0.4762 -0.0947
C 0.1042 -1.1657 -2.7976

Structure: CO[C@H]1C[C@H](S(=O)(=O)c2ccccc2)[C@@H](C(=O)c2cnnnc2)C1

41
C16H17N3O4S
H -2.1052 -1.4768 -0.6191
C 1.8636 0.0194 -1.1347
H -2.3114 -0.8900 2.2934
H 1.1175 2.3521 1.8962
H 0.4631 -0.1559 1.8568
C -1.3626 -1.3793 2.0780
C -3.2972 -4.1610 0.6564
C -0.1749 2.1614 0.1878
H -0.9202 -1.6654 3.0283
H -1.3302 2.1603 -1.6123
C -0.4159 -0.4470 1.2826
C 0.4754 -0.5477 -1.1971
H -2.6060 -4.9731 0.9038
C 2.7407 -0.1260 -0.0752
C 1.8387 3.4639 0.1993
H 2.7249 3.8203 0.7040
H -1.1172 -2.9150 -0.9438
O -0.1575 -0.4605 -2.2252
N 3.5899 1.2843 -2.1836
C 2.3681 0.7499 -2.1994
H -4.3029 -4.4464 0.9490
H 0.2403 3.7019 -2.7872
C -0.0593 -1.2725 0.0179
N 3.9602 0.4207 -0.0746
C -1.6433 -2.5857 1.1742
H -3.2741 -3.9935 -0.4229
H -0.9765 -3.4194 1.4376
H 0.7442 -1.9455 0.3429
H 1.7797 0.9148 -3.0907
H 2.2780 4.4897 -1.6320
O -2.4098 0.8480 0.1436
N 4.3612 1.1234 -1.1187
O -2.9747 -2.9876 1.3708
O -1.5211 1.6284 2.3361
C -0.4460 2.5405 -1.1219
C 0.4384 3.3956 -1.7700
H 2.4979 -0.6871 0.8173
C -1.3038 -2.1086 -0.2377
C 1.5813 3.8444 -1.1161
C 0.9511 2.6286 0.8638
S -1.3044 1.0966 1.0222

Structure: CO[C@H]1C[C@@H](C(=O)c2cnnnc2)[C@@H](S(=O)(=O)c2ccccc2)C1

41
C16H17N3O4S
H 1.9161 2.7087 -3.8813
H 3.5415 1.8377 -2.2343
C 0.2520 -1.0563 -0.8209
C 2.5269 2.0518 -1.9311
H 1.2756 -0.3385 1.3466
H -1.3293 0.1688 -0.0264
N -1.5970 0.1099 -3.9034
C 0.8251 2.1134 -0.2435
C -1.3870 -1.7632 0.9782
H -0.3164 -3.5190 4.3751
H -0.9012 -1.9746 5.0375
H 2.8428 1.4679 0.1195
O -1.0344 2.2788 1.5528
C -1.3545 -0.2440 -2.6364
C 0.8395 -0.7646 -3.2270
H 0.3435 -0.4567 3.5830
C -0.1141 -0.6928 -2.2232
C -0.3602 -0.5098 2.7563
S 0.3063 1.7846 1.4128
H -1.2576 0.0588 3.0093
C -0.6241 -0.5845 0.3202
O 1.3363 2.1986 2.3184
H -1.3372 -2.6793 0.3931
O 1.2510 -1.7140 -0.6178
C 1.6114 2.5501 -2.8566
C -0.0945 2.6176 -1.1572
C 2.1391 1.8351 -0.6149
C -1.1880 -2.8655 4.4745
N -0.6267 0.0495 -4.7967
N 0.5836 -0.3919 -4.4807
H 1.8417 -1.1140 -3.0207
H 0.1283 -2.5620 2.3030
O -1.7163 -2.5315 3.2071
H -1.1009 2.8367 -0.8287
C -0.7689 -1.9317 2.3630
H -2.4353 -1.4994 1.1125
C 0.3073 2.8404 -2.4708
H -2.2017 -0.1570 -1.9694
C 0.2454 0.0037 1.4541
H -0.3986 3.2283 -3.1913
H -1.9696 -3.3900 5.0153

Structure: CO[C@@H]1C[C@H](S(=O)(=O)c2ccccc2)[C@@H](C(=O)c2cnnnc2)C1

40
C12H19N5O3S
C -0.4121 0.4677 0.6483
H -2.3412 -0.7853 -3.3276
H 2.4350 -0.3345 -2.2758
C -0.4966 -2.5559 0.4308
C 1.4988 -0.8885 -2.3360
C 0.3850 -0.0950 -1.6655
H 1.4751 -1.9196 0.9377
C -0.4173 1.9450 0.2281
H -1.1925 -4.5222 0.9221
C 0.7784 -1.7880 0.1094
C -0.5546 2.0892 -1.2889
N 0.4033 1.3016 -2.0635
N 0.8781 2.5570 0.5798
O 0.6361 -4.2908 1.7411
C 0.1870 3.0632 2.7775
N -1.4998 2.7389 4.1070
H -0.4316 3.1351 -1.5672
H -0.2104 0.3825 1.7169
H -1.2387 2.4654 0.7209
C -1.2602 -0.6804 -3.3008
C 0.6255 -0.2901 -0.1668
N 1.1015 3.0399 1.7072
N -1.0546 2.4720 2.9741
S 1.6143 -2.4424 -1.4029
H -0.9674 0.2319 -3.8202
H -0.9286 -2.1378 1.3442
C 0.4674 3.7299 3.9318
H 1.6024 0.1661 0.0191
O -0.8964 -0.6246 -1.9312
H -1.2169 -2.4300 -0.3769
H 1.3332 1.6767 -1.9228
C -0.2540 -4.0380 0.6584
H -1.5614 1.7844 -1.5738
H 1.5346 -4.2279 1.4147
O -0.5243 3.5824 4.7849
H -0.8115 -1.5466 -3.7908
H 1.3179 4.3174 4.2258
H 0.1146 -4.5045 -0.2582
H -1.4069 0.0609 0.4690
H 1.2887 -1.1050 -3.3796

Structure: CO[C@]12CS[C@H](CCO)[C@@H]1C[C@@H](/N=N\c1conn1)CN2